Electron affinities of radicals (calculated, isolated molecules, 298.15 K, ±0.02 eV)

radical,anion,electron affinity (eV)
O=C(C[N+](=O)[O-])[N]CCl,O=C(C[N+](=O)[O-])[N-]CCl,3.941
O=C(C[N+](=O)[O-])[N]CF,O=C(C[N+](=O)[O-])[N-]CF,3.749
O=C(C[N+](=O)[O-])[N]CS,O=C(C[N+](=O)[O-])[N-]CS,3.712
O=C(C[N+](=O)[O-])NC[S],O=C(C[N+](=O)[O-])NC[S-],2.829